Conformers (computed, isolated molecules, atoms numbered as in the SMILES, hydrogens last, ±0.1 kcal/mol)

**NC/N=C\C=C\c1ccco1**

conformer: shape | energy above the lowest (kcal/mol)
1: H12-N1-C2-N3 -58°; N1-C2-N3-C4 -180°; N3-C4-C5-C6 -180°; C5-C6-C7-C8 -180° | 0.00
2: H12-N1-C2-N3 -58°; N1-C2-N3-C4 179°; N3-C4-C5-C6 180°; C5-C6-C7-C8 0° | 1.28
3: H12-N1-C2-N3 -59°; N1-C2-N3-C4 98°; N3-C4-C5-C6 -180°; C5-C6-C7-C8 -1° | 2.43
4: H12-N1-C2-N3 -167°; N1-C2-N3-C4 -169°; N3-C4-C5-C6 -178°; C5-C6-C7-C8 179° | 2.45
5: H12-N1-C2-N3 -169°; N1-C2-N3-C4 -76°; N3-C4-C5-C6 -177°; C5-C6-C7-C8 -180° | 2.57

**N/N=C/C=C\C(F)(F)F**

1: H10-N1-N2-C3 156°; N2-C3-C4-C5 179°; C4-C5-C6-F7 -59° | 0.00
2: H10-N1-N2-C3 157°; N2-C3-C4-C5 28°; C4-C5-C6-F7 42° | 5.41
3: H10-N1-N2-C3 26°; N2-C3-C4-C5 -24°; C4-C5-C6-F7 -45° | 5.51

**N/N=C\C=C/C(F)(F)F**

1: H10-N1-N2-C3 165°; N2-C3-C4-C5 -164°; C4-C5-C6-F7 -77° | 0.00
2: H10-N1-N2-C3 -165°; N2-C3-C4-C5 161°; C4-C5-C6-F7 148° | 0.42
3: H10-N1-N2-C3 -25°; N2-C3-C4-C5 -59°; C4-C5-C6-F7 -136° | 3.09